Conformers of C=CC(C=C)O/C=C\C(C)=O (computed, isolated molecules, atoms numbered as in the SMILES, hydrogens last, ±0.4 kJ/mol):

conformer,shape,relative energy (kJ/mol)
1,C1-C2-C3-C4 112°; C2-C3-C4-C5 113°; C2-C3-O6-C7 162°; C3-O6-C7-C8 176°; C7-C8-C9-C10 1°,0.00
2,C1-C2-C3-C4 117°; C2-C3-C4-C5 -18°; C2-C3-O6-C7 68°; C3-O6-C7-C8 -178°; C7-C8-C9-C10 -2°,0.43
3,C1-C2-C3-C4 120°; C2-C3-C4-C5 -117°; C2-C3-O6-C7 67°; C3-O6-C7-C8 178°; C7-C8-C9-C10 -1°,0.99
4,C1-C2-C3-C4 118°; C2-C3-C4-C5 -123°; C2-C3-O6-C7 -78°; C3-O6-C7-C8 176°; C7-C8-C9-C10 2°,1.28